Conformers, calculated (isolated molecules, atoms numbered as in the SMILES, hydrogens last, machine-learned potential, ±0.004 eV):

CC(=N)OCc1cccs1

conformer: shape | relative energy (eV)
- 1: C1-C2-O4-C5 178°; C2-O4-C5-C6 -84°; O4-C5-C6-C7 96° | 0.000
- 2: C1-C2-O4-C5 -179°; C2-O4-C5-C6 -179°; O4-C5-C6-C7 112° | 0.009
- 3: C1-C2-O4-C5 179°; C2-O4-C5-C6 72°; O4-C5-C6-C7 -139° | 0.121
- 4: C1-C2-O4-C5 -179°; C2-O4-C5-C6 179°; O4-C5-C6-C7 110° | 0.133
- 5: C1-C2-O4-C5 178°; C2-O4-C5-C6 74°; O4-C5-C6-C7 35° | 0.149

CC(=O)CC(=N)OCCCl

- 1: C1-C2-C4-C5 77°; C2-C4-C5-N6 81°; C4-C5-O7-C8 177°; C5-O7-C8-C9 -78°; O7-C8-C9-Cl10 -61° | 0.000
- 2: C1-C2-C4-C5 179°; C2-C4-C5-N6 0°; C4-C5-O7-C8 180°; C5-O7-C8-C9 -78°; O7-C8-C9-Cl10 -62°; hydrogen bond N6-H···O3 2.03 Å | 0.009
- 3: C1-C2-C4-C5 114°; C2-C4-C5-N6 38°; C4-C5-O7-C8 180°; C5-O7-C8-C9 -76°; O7-C8-C9-Cl10 -60°; hydrogen bond N6-H···O3 2.24 Å | 0.021
- 4: C1-C2-C4-C5 -178°; C2-C4-C5-N6 0°; C4-C5-O7-C8 -177°; C5-O7-C8-C9 -80°; O7-C8-C9-Cl10 -173°; hydrogen bond N6-H···O3 2.03 Å | 0.021
- 5: C1-C2-C4-C5 57°; C2-C4-C5-N6 90°; C4-C5-O7-C8 174°; C5-O7-C8-C9 -176°; O7-C8-C9-Cl10 67° | 0.023

CC(=O)CC(=N)OCO

- 1: C1-C2-C4-C5 -166°; C2-C4-C5-N6 -7°; C4-C5-O7-C8 176°; C5-O7-C8-O9 68°; O7-C8-O9-H18 -71°; hydrogen bond N6-H···O3 2.03 Å; hydrogen bond O9-H···N6 2.13 Å | 0.000
- 2: C1-C2-C4-C5 60°; C2-C4-C5-N6 82°; C4-C5-O7-C8 177°; C5-O7-C8-O9 -66°; O7-C8-O9-H18 73°; hydrogen bond O9-H···N6 2.15 Å | 0.022
- 3: C1-C2-C4-C5 41°; C2-C4-C5-N6 -117°; C4-C5-O7-C8 179°; C5-O7-C8-O9 67°; O7-C8-O9-H18 -73°; hydrogen bond O9-H···N6 2.15 Å | 0.033
- 4: C1-C2-C4-C5 67°; C2-C4-C5-N6 82°; C4-C5-O7-C8 175°; C5-O7-C8-O9 67°; O7-C8-O9-H18 -72°; hydrogen bond O9-H···N6 2.14 Å | 0.043
- 5: C1-C2-C4-C5 164°; C2-C4-C5-N6 105°; C4-C5-O7-C8 172°; C5-O7-C8-O9 69°; O7-C8-O9-H18 -71°; hydrogen bond O9-H···N6 2.12 Å | 0.049

CC(=O)CCC(=N)OCOC(F)(F)F

- 1: C1-C2-C4-C5 -163°; C2-C4-C5-C6 70°; C4-C5-C6-N7 -100°; C5-C6-O8-C9 -173°; C6-O8-C9-O10 78° | 0.000
- 2: C1-C2-C4-C5 -167°; C2-C4-C5-C6 74°; C4-C5-C6-N7 -97°; C5-C6-O8-C9 -174°; C6-O8-C9-O10 172° | 0.049
- 3: C1-C2-C4-C5 165°; C2-C4-C5-C6 -72°; C4-C5-C6-N7 93°; C5-C6-O8-C9 167°; C6-O8-C9-O10 -82° | 0.072
- 4: C1-C2-C4-C5 -176°; C2-C4-C5-C6 -178°; C4-C5-C6-N7 -122°; C5-C6-O8-C9 -178°; C6-O8-C9-O10 177° | 0.076
- 5: C1-C2-C4-C5 178°; C2-C4-C5-C6 179°; C4-C5-C6-N7 119°; C5-C6-O8-C9 -180°; C6-O8-C9-O10 -178° | 0.090